# Tautomers, calculated (isolated molecules, 298.15 K, ±0.5 kcal/mol)

| tautomer A | tautomer B | ΔH (A to B) (kcal/mol) | ΔG (A to B) (kcal/mol) | B at equilibrium (%) |
| --- | --- | --- | --- | --- |
| CCC1=C(O)OC(C(C)(C)C)C1 | CCC1CC(C(C)(C)C)OC1=O | -24.3 | -23.7 | >99 |
| CCC1CC(C(C)=O)=C(O)O1 | CCC1CC(C(C)=O)C(=O)O1 | -8.8 | -8.9 | >99 |
| C=C(O)C1=C(O)OC(CC)C1 | CCC1CC(C(C)=O)C(=O)O1 | -28.4 | -28.9 | >99 |
| CCC1CC(=C(C)O)C(=O)O1 | CCC1CC(C(C)=O)C(=O)O1 | -0.6 | -1.1 | 86 |
| C=C(O)C1CC(CC)OC1=O | CCC1CC(C(C)=O)C(=O)O1 | -10.8 | -11.7 | >99 |
| CCC1CC(C(C)C)=C(O)O1 | CCC1CC(C(C)C)C(=O)O1 | -24.3 | -23.6 | >99 |
| CCC1=C(O)OC(C(C)C)C1 | CCC1CC(C(C)C)OC1=O | -24.6 | -23.9 | >99 |